Bonds broken and formed, calculated (isolated molecules, 298.15 K, bond dissociation enthalpies in kJ/mol, from a machine-learned potential, ±2 kJ/mol):

COC(=O)C(N)Cc1ccc(Cl)cc1 + C → CCl + COC(=O)C(N)Cc1ccccc1
Broken: Cl-C in COC(=O)C(N)Cc1ccc(Cl)cc1 406, C-H in C 438
Formed: Cl-C in CCl 350, C-H in COC(=O)C(N)Cc1ccccc1 472
ΔH = 844 - 822 = 22 kJ/mol

C#Cc1cc(N(C)C)cc(F)n1 + C → C#CC + CN(C)c1ccnc(F)c1
Broken: C-C in C#Cc1cc(N(C)C)cc(F)n1 561, C-H in C 438
Formed: C-C in C#CC 528, C-H in CN(C)c1ccnc(F)c1 454
ΔH = 999 - 982 = 17 kJ/mol

OCOCBr + Cl → OC(Cl)OCBr + [H][H]
Broken: C-H in OCOCBr 411, Cl-H in Cl 431
Formed: C-Cl in OC(Cl)OCBr 356, H-H in [H][H] 435
ΔH = 842 - 791 = 51 kJ/mol